Calculated conformers (gas phase, atoms numbered as in the SMILES, hydrogens last, ±0.1 kcal/mol)

C#CCNC(=O)OCO

| conformer | shape | relative energy (kcal/mol) |
| --- | --- | --- |
| 1 | C2-C3-N4-C5 -98°; C3-N4-C5-O6 -12°; N4-C5-O7-C8 176°; C5-O7-C8-O9 68°; O7-C8-O9-H16 -72°; hydrogen bond O9-H···O6 2.19 Å | 0.00 |
| 2 | C2-C3-N4-C5 173°; C3-N4-C5-O6 -7°; N4-C5-O7-C8 177°; C5-O7-C8-O9 68°; O7-C8-O9-H16 -72°; hydrogen bond O9-H···O6 2.18 Å | 0.13 |
| 3 | C2-C3-N4-C5 79°; C3-N4-C5-O6 -165°; N4-C5-O7-C8 180°; C5-O7-C8-O9 -67°; O7-C8-O9-H16 72°; hydrogen bond O9-H···O6 2.17 Å | 1.21 |
| 4 | C2-C3-N4-C5 -176°; C3-N4-C5-O6 -175°; N4-C5-O7-C8 177°; C5-O7-C8-O9 68°; O7-C8-O9-H16 -72°; hydrogen bond O9-H···O6 2.17 Å | 1.36 |
| 5 | C2-C3-N4-C5 176°; C3-N4-C5-O6 -179°; N4-C5-O7-C8 179°; C5-O7-C8-O9 67°; O7-C8-O9-H16 -72°; hydrogen bond O9-H···O6 2.17 Å | 1.38 |

C#CCNC(=O)OCS

| conformer | shape | relative energy (kcal/mol) |
| --- | --- | --- |
| 1 | C2-C3-N4-C5 -97°; C3-N4-C5-O6 -13°; N4-C5-O7-C8 -180°; C5-O7-C8-S9 78°; O7-C8-S9-H16 -77° | 0.00 |
| 2 | C2-C3-N4-C5 172°; C3-N4-C5-O6 -4°; N4-C5-O7-C8 -177°; C5-O7-C8-S9 77°; O7-C8-S9-H16 -79° | 0.12 |
| 3 | C2-C3-N4-C5 77°; C3-N4-C5-O6 -166°; N4-C5-O7-C8 176°; C5-O7-C8-S9 -78°; O7-C8-S9-H16 77° | 1.27 |
| 4 | C2-C3-N4-C5 177°; C3-N4-C5-O6 173°; N4-C5-O7-C8 179°; C5-O7-C8-S9 -78°; O7-C8-S9-H16 78° | 1.47 |
| 5 | C2-C3-N4-C5 79°; C3-N4-C5-O6 -166°; N4-C5-O7-C8 179°; C5-O7-C8-S9 78°; O7-C8-S9-H16 -78° | 1.51 |

C#CCOC(=O)NCC(=O)O

| conformer | shape | relative energy (kcal/mol) |
| --- | --- | --- |
| 1 | C2-C3-O4-C5 -83°; C3-O4-C5-O6 -6°; O4-C5-N7-C8 -180°; C5-N7-C8-C9 178°; N7-C8-C9-O10 1° | 0.00 |
| 2 | C2-C3-O4-C5 -180°; C3-O4-C5-O6 0°; O4-C5-N7-C8 180°; C5-N7-C8-C9 180°; N7-C8-C9-O10 1° | 0.03 |
| 3 | C2-C3-O4-C5 -180°; C3-O4-C5-O6 0°; O4-C5-N7-C8 -166°; C5-N7-C8-C9 82°; N7-C8-C9-O10 3° | 0.33 |
| 4 | C2-C3-O4-C5 83°; C3-O4-C5-O6 5°; O4-C5-N7-C8 -165°; C5-N7-C8-C9 82°; N7-C8-C9-O10 5° | 0.33 |
| 5 | C2-C3-O4-C5 -83°; C3-O4-C5-O6 -5°; O4-C5-N7-C8 -167°; C5-N7-C8-C9 81°; N7-C8-C9-O10 6° | 0.54 |

C#CCOC(=O)NCC1CC1

| conformer | shape | relative energy (kcal/mol) |
| --- | --- | --- |
| 1 | C2-C3-O4-C5 177°; C3-O4-C5-O6 -1°; O4-C5-N7-C8 172°; C5-N7-C8-C9 -90°; N7-C8-C9-C10 149° | 0.00 |
| 2 | C2-C3-O4-C5 -83°; C3-O4-C5-O6 -6°; O4-C5-N7-C8 171°; C5-N7-C8-C9 -90°; N7-C8-C9-C10 80° | 0.09 |
| 3 | C2-C3-O4-C5 -180°; C3-O4-C5-O6 1°; O4-C5-N7-C8 -169°; C5-N7-C8-C9 86°; N7-C8-C9-C10 82° | 0.14 |
| 4 | C2-C3-O4-C5 84°; C3-O4-C5-O6 6°; O4-C5-N7-C8 171°; C5-N7-C8-C9 -80°; N7-C8-C9-C10 -152° | 0.14 |
| 5 | C2-C3-O4-C5 -179°; C3-O4-C5-O6 1°; O4-C5-N7-C8 -172°; C5-N7-C8-C9 -166°; N7-C8-C9-C10 -150° | 0.30 |

C#CCOC(=O)NCCc1ccccc1

| conformer | shape | relative energy (kcal/mol) |
| --- | --- | --- |
| 1 | C2-C3-O4-C5 178°; C3-O4-C5-O6 1°; O4-C5-N7-C8 -169°; C5-N7-C8-C9 78°; N7-C8-C9-C10 60° | 0.00 |
| 2 | C2-C3-O4-C5 84°; C3-O4-C5-O6 7°; O4-C5-N7-C8 -169°; C5-N7-C8-C9 79°; N7-C8-C9-C10 61° | 0.12 |
| 3 | C2-C3-O4-C5 -178°; C3-O4-C5-O6 0°; O4-C5-N7-C8 176°; C5-N7-C8-C9 139°; N7-C8-C9-C10 60° | 0.66 |
| 4 | C2-C3-O4-C5 178°; C3-O4-C5-O6 1°; O4-C5-N7-C8 -173°; C5-N7-C8-C9 77°; N7-C8-C9-C10 -176° | 0.73 |
| 5 | C2-C3-O4-C5 -179°; C3-O4-C5-O6 0°; O4-C5-N7-C8 171°; C5-N7-C8-C9 155°; N7-C8-C9-C10 59° | 0.74 |

C#CCOC(=O)NCCl

| conformer | shape | relative energy (kcal/mol) |
| --- | --- | --- |
| 1 | C2-C3-O4-C5 82°; C3-O4-C5-O6 5°; O4-C5-N7-C8 -165°; C5-N7-C8-Cl9 85° | 0.00 |
| 2 | C2-C3-O4-C5 -177°; C3-O4-C5-O6 0°; O4-C5-N7-C8 168°; C5-N7-C8-Cl9 -84° | 0.01 |
| 3 | C2-C3-O4-C5 176°; C3-O4-C5-O6 -1°; O4-C5-N7-C8 -19°; C5-N7-C8-Cl9 -77° | 1.11 |